Electron affinities of radicals (computed, isolated molecules, 298.15 K, from a machine-learned potential, ±2 kJ/mol)

radical: anion | electron affinity (kJ/mol)
CN=C(C[CH]C#N)OC: CN=C(C[CH-]C#N)OC | 164
O=C([C]1CO1)c1cccs1: O=C(c1cccs1)[C-]1CO1 | 175